Computed effects of one substituent (isolated molecules, 298.15 K, ±2 kJ/mol):

Bond dissociation enthalpy:

substituent: molecule; product; bond dissociation enthalpy (kJ/mol)
2-hydroxyethyl: CC#CC1=CC(CCO)C1; CC#CC1=[C]C(CCO)C1 + [H]; 466.2
hydroxymethyl: CC#CC1=CC(CO)C1; CC#CC1=[C]C(CO)C1 + [H]; 466.5
H: CC#CC1=CCC1; CC#CC1=[C]CC1 + [H]; 469.2
phenyl: CC#CC1=CC(c2ccccc2)C1; CC#CC1=[C]C(c2ccccc2)C1 + [H]; 469.2
acetamido: CC#CC1=CC(NC(C)=O)C1; CC#CC1=[C]C(NC(C)=O)C1 + [H]; 469.6
difluoromethyl: CC#CC1=CC(C(F)F)C1; CC#CC1=[C]C(C(F)F)C1 + [H]; 475.2

phenyl: ON1CCN(c2ccccc2)CC1; ON1C[CH]N(c2ccccc2)CC1 + [H]; 382.5
isopropyl: CC(C)N1CCN(O)CC1; CC(C)N1[CH]CN(O)CC1 + [H]; 384.5
tert-butyl: CC(C)(C)N1CCN(O)CC1; CC(C)(C)N1[CH]CN(O)CC1 + [H]; 384.9
vinyl: C=CN1CCN(O)CC1; C=CN1[CH]CN(O)CC1 + [H]; 388.1
acetyl: CC(=O)N1CCN(O)CC1; CC(=O)N1[CH]CN(O)CC1 + [H]; 389.0
aminomethyl: NCN1CCN(O)CC1; NCN1[CH]CN(O)CC1 + [H]; 389.1
methyl: CN1CCN(O)CC1; CN1[CH]CN(O)CC1 + [H]; 389.1
dimethylamino: CN(C)N1CCN(O)CC1; CN(C)N1[CH]CN(O)CC1 + [H]; 389.6
carbamoyl: NC(=O)N1CCN(O)CC1; NC(=O)N1[CH]CN(O)CC1 + [H]; 390.7
cyclopropyl: ON1CCN(C2CC2)CC1; ON1C[CH]N(C2CC2)CC1 + [H]; 391.0
amino: NN1CCN(O)CC1; NN1[CH]CN(O)CC1 + [H]; 392.2
hydroxymethyl: OCN1CCN(O)CC1; OCN1[CH]CN(O)CC1 + [H]; 393.2
methoxycarbonyl: COC(=O)N1CCN(O)CC1; COC(=O)N1[CH]CN(O)CC1 + [H]; 394.0
nitro: O=[N+]([O-])N1CCN(O)CC1; O=[N+]([O-])N1[CH]CN(O)CC1 + [H]; 394.2
mercapto: ON1CCN(S)CC1; ON1C[CH]N(S)CC1 + [H]; 396.0
cyano: N#CN1CCN(O)CC1; N#CN1[CH]CN(O)CC1 + [H]; 400.5
methylsulfonyl: CS(=O)(=O)N1CCN(O)CC1; CS(=O)(=O)N1[CH]CN(O)CC1 + [H]; 401.8
methoxy: CON1CCN(O)CC1; CON1[CH]CN(O)CC1 + [H]; 401.9
trifluoromethyl: ON1CCN(C(F)(F)F)CC1; ON1C[CH]N(C(F)(F)F)CC1 + [H]; 402.5
fluoro: ON1CCN(F)CC1; ON1C[CH]N(F)CC1 + [H]; 407.8

Proton affinity:

substituent: molecule; product; proton affinity (kJ/mol)
cyano: CSC1CN(C#N)CCO1; CSC1CN(C#N)CC[OH+]1; 784.1
chloro: CSC1CN(Cl)CCO1; CSC1CN(Cl)CC[OH+]1; 798.1
formyl: CSC1CN(C=O)CCO1; CSC1CN(C=O)CC[OH+]1; 799.9
fluoro: CSC1CN(F)CCO1; CSC1CN(F)CC[OH+]1; 805.6
carboxy: CSC1CN(C(=O)O)CCO1; CSC1CN(C(=O)O)CC[OH+]1; 810.6
methoxycarbonyl: COC(=O)N1CCOC(SC)C1; COC(=O)N1CC[OH+]C(SC)C1; 813.7
ethynyl: C#CN1CCOC(SC)C1; C#CN1CC[OH+]C(SC)C1; 815.2
bromo: CSC1CN(Br)CCO1; CSC1CN(Br)CC[OH+]1; 819.2
acetoxy: CSC1CN(OC(C)=O)CCO1; CSC1CN(OC(C)=O)CC[OH+]1; 820.0
vinyl: C=CN1CCOC(SC)C1; C=CN1CC[OH+]C(SC)C1; 823.4
phenyl: CSC1CN(c2ccccc2)CCO1; CSC1CN(c2ccccc2)CC[OH+]1; 830.9
methylthio: CSC1CN(SC)CCO1; CSC1CN(SC)CC[OH+]1; 831.4
methoxy: CON1CCOC(SC)C1; CON1CC[OH+]C(SC)C1; 833.7
H: CSC1CNCCO1; CSC1CNCC[OH+]1; 834.1
methyl: CSC1CN(C)CCO1; CSC1CN(C)CC[OH+]1; 834.5
dimethylamino: CSC1CN(N(C)C)CCO1; CSC1CN(N(C)C)CC[OH+]1; 838.5
cyclopropyl: CSC1CN(C2CC2)CCO1; CSC1CN(C2CC2)CC[OH+]1; 841.8
isopropyl: CSC1CN(C(C)C)CCO1; CSC1CN(C(C)C)CC[OH+]1; 844.3
benzyl: CSC1CN(Cc2ccccc2)CCO1; CSC1CN(Cc2ccccc2)CC[OH+]1; 844.8
tert-butyl: CSC1CN(C(C)(C)C)CCO1; CSC1CN(C(C)(C)C)CC[OH+]1; 846.3